Calculated conformers (gas phase, atoms numbered as in the SMILES, hydrogens last, machine-learned potential, ±0.4 kJ/mol):

NCC(O)(O)Cl

conformer: shape | relative energy (kJ/mol)
1: H7-N1-C2-C3 159°; N1-C2-C3-O4 -48°; C2-C3-O4-H11 37°; C2-C3-O5-H12 174°; hydrogen bond O4-H···N1 2.12 Å | 0.00
2: H7-N1-C2-C3 -161°; N1-C2-C3-O4 -73°; C2-C3-O4-H11 167°; C2-C3-O5-H12 -35°; hydrogen bond O5-H···N1 2.10 Å | 6.16
3: H7-N1-C2-C3 -56°; N1-C2-C3-O4 55°; C2-C3-O4-H11 -172°; C2-C3-O5-H12 162° | 16.43
4: H7-N1-C2-C3 -63°; N1-C2-C3-O4 178°; C2-C3-O4-H11 64°; C2-C3-O5-H12 177° | 19.16

NCC(O)(O)F

1: H7-N1-C2-C3 -161°; N1-C2-C3-O4 175°; C2-C3-O4-H11 -167°; C2-C3-O5-H12 -38°; hydrogen bond O5-H···N1 2.15 Å | 0.00
2: H7-N1-C2-C3 -161°; N1-C2-C3-O4 49°; C2-C3-O4-H11 -33°; C2-C3-O5-H12 163°; hydrogen bond O4-H···N1 2.11 Å | 3.76
3: H7-N1-C2-C3 -62°; N1-C2-C3-O4 -57°; C2-C3-O4-H11 -72°; C2-C3-O5-H12 -178° | 18.11
4: H7-N1-C2-C3 59°; N1-C2-C3-O4 63°; C2-C3-O4-H11 174°; C2-C3-O5-H12 -169° | 19.87

NCC(O)(O)c1ccc(F)cc1

1: H13-N1-C2-C3 165°; N1-C2-C3-O4 -50°; C2-C3-O4-H17 36°; C2-C3-O5-H18 -169°; C2-C3-C6-C7 -81°; hydrogen bond O4-H···N1 2.09 Å | 0.00
2: H13-N1-C2-C3 -77°; N1-C2-C3-O4 -168°; C2-C3-O4-H17 -179°; C2-C3-O5-H18 28°; C2-C3-C6-C7 70°; hydrogen bond O5-H···N1 2.10 Å | 14.02
3: H13-N1-C2-C3 54°; N1-C2-C3-O4 -179°; C2-C3-O4-H17 54°; C2-C3-O5-H18 179°; C2-C3-C6-C7 -88° | 14.78

NCC(O)(O)c1ccc(N)cc1

1: H13-N1-C2-C3 165°; N1-C2-C3-O4 69°; C2-C3-O4-H17 -170°; C2-C3-O5-H18 36°; C2-C3-C6-C7 -84°; hydrogen bond O5-H···N1 2.08 Å | 0.00
2: H13-N1-C2-C3 166°; N1-C2-C3-O4 -50°; C2-C3-O4-H17 27°; C2-C3-O5-H18 -176°; C2-C3-C6-C7 71°; hydrogen bond O4-H···N1 2.09 Å | 12.91
3: H13-N1-C2-C3 -63°; N1-C2-C3-O4 -179°; C2-C3-O4-H17 54°; C2-C3-O5-H18 177°; C2-C3-C6-C7 -88° | 13.14
4: H13-N1-C2-C3 -50°; N1-C2-C3-O4 61°; C2-C3-O4-H17 178°; C2-C3-O5-H18 56°; C2-C3-C6-C7 -77° | 13.20
5: H13-N1-C2-C3 77°; N1-C2-C3-O4 168°; C2-C3-O4-H17 176°; C2-C3-O5-H18 -27°; C2-C3-C6-C7 -71°; hydrogen bond O5-H···N1 2.09 Å | 13.40

NCC(O)(O)c1ccccc1

1: H12-N1-C2-C3 165°; N1-C2-C3-O4 68°; C2-C3-O4-H16 -169°; C2-C3-O5-H17 36°; C2-C3-C6-C7 95°; hydrogen bond O5-H···N1 2.09 Å | 0.00
2: H12-N1-C2-C3 73°; N1-C2-C3-O4 62°; C2-C3-O4-H16 180°; C2-C3-O5-H17 56°; C2-C3-C6-C7 -79° | 13.59
3: H12-N1-C2-C3 -54°; N1-C2-C3-O4 179°; C2-C3-O4-H16 -55°; C2-C3-O5-H17 -179°; C2-C3-C6-C7 -87° | 13.78
4: H12-N1-C2-C3 -62°; N1-C2-C3-O4 -58°; C2-C3-O4-H16 176°; C2-C3-O5-H17 -164°; C2-C3-C6-C7 -97° | 21.62

NCC(O)(O)c1cccs1

1: H11-N1-C2-C3 164°; N1-C2-C3-O4 -51°; C2-C3-O4-H15 36°; C2-C3-O5-H16 -172°; C2-C3-C6-C7 -85°; hydrogen bond O4-H···N1 2.09 Å | 0.00
2: H11-N1-C2-C3 75°; N1-C2-C3-O4 -69°; C2-C3-O4-H15 172°; C2-C3-O5-H16 -36°; C2-C3-C6-C7 -97°; hydrogen bond O5-H···N1 2.09 Å | 1.12
3: H11-N1-C2-C3 163°; N1-C2-C3-O4 -168°; C2-C3-O4-H15 -176°; C2-C3-O5-H16 29°; C2-C3-C6-C7 -110°; hydrogen bond O5-H···N1 2.08 Å | 11.92
4: H11-N1-C2-C3 -65°; N1-C2-C3-O4 -179°; C2-C3-O4-H15 -173°; C2-C3-O5-H16 -63°; C2-C3-C6-C7 -108° | 14.98